**Conformers (computed, isolated molecules, atoms numbered as in the SMILES, hydrogens last, ±0.1 kcal/mol)**

CC(=O)[C@H](C(F)F)S(=O)(=O)c1nnc(F)s1:

conformer: shape, energy above the lowest (kcal/mol)
1: C1-C2-C4-C5 -143°; C2-C4-C5-F6 66°; C2-C4-S8-O9 -47°; C4-S8-C11-N12 54°, 0.00
2: C1-C2-C4-C5 -76°; C2-C4-C5-F6 -30°; C2-C4-S8-O9 179°; C4-S8-C11-N12 71°, 1.99
3: C1-C2-C4-C5 -46°; C2-C4-C5-F6 74°; C2-C4-S8-O9 54°; C4-S8-C11-N12 -50°, 2.33
4: C1-C2-C4-C5 -156°; C2-C4-C5-F6 -65°; C2-C4-S8-O9 158°; C4-S8-C11-N12 -78°, 2.93

CC(=O)[C@H]([C@H](O)N(C)O)N(C)c1nnc(F)c(OC(F)(F)F)n1:

1: C1-C2-C4-C5 173°; C2-C4-C5-O6 -77°; C4-C5-O6-H29 -79°; C4-C5-N7-C8 -172°; C5-N7-O9-H33 98°; hydrogen bond O9-H···N13 1.97 Å, 0.00
2: C1-C2-C4-C5 -50°; C2-C4-C5-O6 -46°; C4-C5-O6-H29 -177°; C4-C5-N7-C8 -66°; C5-N7-O9-H33 -129°, 1.14
3: C1-C2-C4-C5 -18°; C2-C4-C5-O6 -151°; C4-C5-O6-H29 -61°; C4-C5-N7-C8 -172°; C5-N7-O9-H33 -132°, 1.31
4: C1-C2-C4-C5 -88°; C2-C4-C5-O6 79°; C4-C5-O6-H29 -87°; C4-C5-N7-C8 -169°; C5-N7-O9-H33 -111°; hydrogen bond O6-H···O9 2.11 Å, 1.34
5: C1-C2-C4-C5 -44°; C2-C4-C5-O6 -61°; C4-C5-O6-H29 176°; C4-C5-N7-C8 75°; C5-N7-O9-H33 118°, 2.13

CC(=O)C(C)(C)[C@H](C(=O)O)[Si](C)(C)c1ccccc1:

1: C1-C2-C4-C5 -23°; C2-C4-C7-C8 -165°; C4-C7-C8-O9 -26°; C7-C8-O10-H30 177°; C4-C7-Si11-C12 -144°, 0.00
2: C1-C2-C4-C5 24°; C2-C4-C7-C8 84°; C4-C7-C8-O9 132°; C7-C8-O10-H30 -4°; C4-C7-Si11-C12 -133°; hydrogen bond O10-H···O3 1.72 Å, 1.05
3: C1-C2-C4-C5 -34°; C2-C4-C7-C8 -167°; C4-C7-C8-O9 -23°; C7-C8-O10-H30 177°; C4-C7-Si11-C12 -24°, 1.83
4: C1-C2-C4-C5 -163°; C2-C4-C7-C8 178°; C4-C7-C8-O9 -63°; C7-C8-O10-H30 176°; C4-C7-Si11-C12 165°, 2.44

CC(=O)C(C)(C)[C@H]1CC[C@H](N(C)CS(N)(=O)=O)C[C@H]([Si](C)(C)C)C1:

1: C1-C2-C4-C5 29°; C2-C4-C7-C8 166°; C9-C10-N11-C12 160°; C10-N11-C13-S14 141°; N11-C13-S14-N15 -55°, 0.00
2: C1-C2-C4-C5 -88°; C2-C4-C7-C8 165°; C9-C10-N11-C12 -43°; C10-N11-C13-S14 -67°; N11-C13-S14-N15 -173°, 0.23
3: C1-C2-C4-C5 173°; C2-C4-C7-C8 61°; C9-C10-N11-C12 167°; C10-N11-C13-S14 -75°; N11-C13-S14-N15 86°, 0.24
4: C1-C2-C4-C5 -34°; C2-C4-C7-C8 66°; C9-C10-N11-C12 53°; C10-N11-C13-S14 -67°; N11-C13-S14-N15 -179°, 0.69
5: C1-C2-C4-C5 -167°; C2-C4-C7-C8 -66°; C9-C10-N11-C12 169°; C10-N11-C13-S14 -66°; N11-C13-S14-N15 -165°, 1.79

CC(=O)C(C)(C)[C@H]1CC[C@H](N(C)CS(N)(=O)=O)C[C@@H]([Si](C)(C)C)C1:

1: C1-C2-C4-C5 67°; C2-C4-C7-C8 171°; C9-C10-N11-C12 166°; C10-N11-C13-S14 143°; N11-C13-S14-N15 -56°, 0.00
2: C1-C2-C4-C5 -86°; C2-C4-C7-C8 165°; C9-C10-N11-C12 -56°; C10-N11-C13-S14 132°; N11-C13-S14-N15 -60°, 0.67
3: C1-C2-C4-C5 -30°; C2-C4-C7-C8 66°; C9-C10-N11-C12 57°; C10-N11-C13-S14 -67°; N11-C13-S14-N15 -176°, 1.06
4: C1-C2-C4-C5 54°; C2-C4-C7-C8 -179°; C9-C10-N11-C12 -49°; C10-N11-C13-S14 -71°; N11-C13-S14-N15 76°, 1.51
5: C1-C2-C4-C5 -55°; C2-C4-C7-C8 46°; C9-C10-N11-C12 -173°; C10-N11-C13-S14 58°; N11-C13-S14-N15 173°, 1.87

CC(=O)C(C)(C)OC(=O)/C(=N/O)c1ccc(N(C)/C=N\O)c(Cl)c1:

1: C1-C2-C4-C5 -97°; C2-C4-O7-C8 -54°; C4-O7-C8-O9 -2°; O7-C8-C10-N11 37°; C10-N11-O12-H34 177°, 0.00
2: C1-C2-C4-C5 -95°; C2-C4-O7-C8 -54°; C4-O7-C8-O9 -5°; O7-C8-C10-N11 37°; C10-N11-O12-H34 177°, 0.51
3: C1-C2-C4-C5 -123°; C2-C4-O7-C8 179°; C4-O7-C8-O9 1°; O7-C8-C10-N11 3°; C10-N11-O12-H34 178°, 0.88
4: C1-C2-C4-C5 106°; C2-C4-O7-C8 53°; C4-O7-C8-O9 -1°; O7-C8-C10-N11 -19°; C10-N11-O12-H34 178°, 1.02
5: C1-C2-C4-C5 -156°; C2-C4-O7-C8 -57°; C4-O7-C8-O9 7°; O7-C8-C10-N11 19°; C10-N11-O12-H34 -177°, 1.11